**Bonds broken and formed (calculated, isolated molecules, 298.15 K, bond dissociation enthalpies in kJ/mol, ±2 kJ/mol)**

CC(C)(C)C=CN=[N+]=[N-] + ClCl -> CC(C)(C=CN=[N+]=[N-])CCl + Cl: ΔH -119 kJ/mol
  broken: C-H in CC(C)(C)C=CN=[N+]=[N-] 428, Cl-Cl in ClCl 242
  formed: C-Cl in CC(C)(C=CN=[N+]=[N-])CCl 358, H-Cl in Cl 431

CC(C)C=CN=[N+]=[N-] + OO -> CC(C)(O)C=CN=[N+]=[N-] + O: ΔH -278 kJ/mol
  broken: C-H in CC(C)C=CN=[N+]=[N-] 336, O-O in OO 210
  formed: C-O in CC(C)(O)C=CN=[N+]=[N-] 328, H-O in O 496

CN(C)C=CN=[N+]=[N-] + OO -> CN(C)C=C(O)N=[N+]=[N-] + O: ΔH -291 kJ/mol
  broken: C-H in CN(C)C=CN=[N+]=[N-] 449, O-O in OO 210
  formed: C-O in CN(C)C=C(O)N=[N+]=[N-] 454, H-O in O 496